Computed geometry (isolated molecules, Å, at the energy minimum)

CC(=O)C1CCN(c2ccccc2)CC1, C13H17NO:

Rotational constants (GHz): 2.045, 0.262, 0.239

32
CC(=O)C1CCN(c2ccccc2)CC1
H 4.622 -1.965 0.303
H 1.068 1.060 0.892
O -3.887 2.026 -0.237
C -0.419 1.784 -0.482
H 4.027 -4.298 -0.276
H 1.669 -4.845 -0.831
H -2.391 -0.152 -0.688
H -1.981 4.210 -0.852
C 3.269 -3.529 -0.258
C -2.791 2.455 0.051
H -0.696 1.631 -1.528
C -2.036 0.067 0.320
C -2.512 3.939 0.061
H -0.547 -0.671 1.695
C 1.296 -1.524 -0.218
C 0.713 0.833 -0.127
H -3.451 4.482 0.095
H -0.063 2.810 -0.376
H -1.132 -1.869 0.543
H -0.044 -3.090 -0.827
C 3.600 -2.221 0.062
H 2.913 -0.221 0.361
H 1.546 0.989 -0.811
C -1.641 1.531 0.403
C 0.972 -2.847 -0.550
H -1.357 1.772 1.437
N 0.276 -0.546 -0.243
C 2.625 -1.225 0.090
H -2.858 -0.144 1.004
C 1.944 -3.834 -0.564
H -1.879 4.218 0.903
C -0.852 -0.825 0.646

C=CCC[C@@H](C=C)OC(F)(F)F, C8H11F3O:

Rotational constants (GHz): 1.123, 0.749, 0.537

23
C=CCC[C@@H](C=C)OC(F)(F)F
C 1.978 -2.175 -0.996
H -2.426 2.359 0.283
H 2.070 0.260 0.005
H 1.944 -3.207 -1.314
C -0.659 0.215 0.247
C 1.725 -1.830 0.266
H -2.399 -0.519 1.336
C -0.372 1.359 -1.799
H 1.471 -2.604 0.984
O -0.274 1.411 -0.469
C -2.032 0.364 0.827
H 2.228 -1.431 -1.740
C -2.772 1.467 0.784
H -3.746 1.495 1.249
F -1.591 1.017 -2.225
F 0.478 0.474 -2.343
H 0.009 -0.746 2.028
F -0.080 2.554 -2.285
H 0.471 0.943 1.888
C 1.747 -0.427 0.789
H 2.477 -0.356 1.598
C 0.386 0.008 1.333
H -0.634 -0.630 -0.446

O=C(Oc1ccccc1)C(=O)B(O)O, C8H7BO5:

Rotational constants (GHz): 2.099, 0.313, 0.292

21
O=C(Oc1ccccc1)C(=O)B(O)O
H -2.130 -3.110 -2.979
O 2.391 3.040 3.364
C -1.602 -1.030 -0.354
C 0.585 0.671 0.826
C -0.765 -1.455 -2.981
H 1.995 -0.041 2.879
H -1.915 -0.850 0.664
O 0.771 3.042 1.028
O 2.357 0.699 3.382
C -1.713 -2.294 -2.407
C -0.227 -0.402 -2.248
O -0.148 0.900 -0.260
O 0.865 -0.415 1.275
C -0.656 -0.212 -0.948
C -2.129 -2.080 -1.096
H 2.053 3.781 2.853
H -0.443 -1.616 -3.999
B 1.996 1.868 2.827
H -2.868 -2.729 -0.649
C 1.075 1.963 1.495
H 0.505 0.269 -2.673

CCN(C(C)=O)[C@@H]1CCCC[C@H]1NC(=O)c1nc[nH]n1, C13H21N5O2:

Rotational constants (GHz): 0.549, 0.258, 0.213

41
CCN(C(C)=O)[C@@H]1CCCC[C@H]1NC(=O)c1nc[nH]n1
O 2.149 -1.208 -0.180
H 0.125 0.140 -2.152
C -0.135 0.295 3.476
H -2.382 -3.243 -0.054
N 3.162 1.708 -3.366
H -3.905 -0.616 -0.345
C -2.335 -0.720 1.119
H -2.139 -1.084 -2.198
N -0.221 0.593 1.000
H 3.123 2.266 -4.200
C 0.427 -0.091 2.116
H -4.173 -1.826 0.898
C 1.693 -0.558 -1.105
N 2.124 0.925 -3.028
C 1.436 2.400 1.183
H -1.246 -2.598 -2.161
H -1.902 -1.469 1.788
H 1.521 3.417 0.815
H 0.318 -1.161 1.953
O -0.221 2.282 -0.520
C 2.546 0.375 -1.899
C -1.706 -1.837 -1.531
H -3.576 -2.881 -1.287
H -1.705 0.648 -0.399
H 0.400 -0.236 4.264
H 1.340 2.406 2.266
N 0.401 -0.592 -1.514
C -1.249 -0.110 0.240
H 5.067 2.148 -2.511
C -2.804 -2.435 -0.660
C -3.409 -1.381 0.259
C -0.628 -1.178 -0.680
C 0.255 1.765 0.486
H 2.345 1.853 0.925
C 4.141 1.605 -2.448
H -0.131 -1.935 -0.071
H -1.191 0.047 3.553
H 1.497 0.093 2.072
H -0.030 1.364 3.656
N 3.787 0.766 -1.500
H -2.771 0.061 1.743

C=C[C@@H](Cl)CC1CC1, C7H11Cl:

Rotational constants (GHz): 2.427, 1.008, 0.789

19
C=C[C@@H](Cl)CC1CC1
H -0.067 2.200 -1.085
C -0.838 2.179 0.997
H 2.460 -2.733 0.538
C 1.906 -2.069 -0.109
H -1.759 0.392 -0.792
H -1.730 -0.729 0.561
H 2.472 -1.442 -0.785
H 0.411 -0.545 -1.602
C 0.576 -2.021 -0.077
H -0.572 2.621 1.944
H 0.015 -2.657 0.598
C 0.233 2.071 -0.054
C -1.097 -0.147 -0.112
H 0.418 0.409 1.382
H 1.216 2.446 0.183
Cl -1.308 -2.095 -1.984
C -0.234 -1.101 -0.925
H -1.846 2.382 0.667
C -0.257 0.839 0.655

C=Cc1cc(CC)[nH]n1, C7H10N2:

Rotational constants (GHz): 4.084, 0.927, 0.805

19
C=Cc1cc(CC)[nH]n1
H 2.438 -1.314 1.605
H 1.557 -1.518 -1.349
H -0.803 1.372 0.524
H 3.283 0.090 2.262
H -2.977 -1.048 -1.902
C -1.220 -0.304 -0.911
H -3.220 1.321 0.039
C -0.460 0.543 -0.070
H 2.937 0.385 -0.190
C 2.358 -0.245 1.793
H 2.033 1.588 0.702
H -4.572 0.514 -0.924
C -2.647 -0.294 -1.199
C -3.525 0.560 -0.665
C 0.836 0.093 -0.175
H 1.541 -0.091 2.496
N 0.789 -0.955 -1.033
N -0.445 -1.217 -1.498
C 2.098 0.520 0.496